Calculated enthalpies of isomers of C12H12BrN (isolated molecules, 298.15 K, machine-learned potential, ±0.2 kcal/mol)

isomer: ΔH relative to the lowest isomer listed (kcal/mol)
N#Cc1ccc([C@@H]2CC[C@H](Br)C2)cc1: 0.0
N#Cc1ccc([C@@H]2CC[C@@H](Br)C2)cc1: 0.2